## Bond dissociation enthalpy by substituent, computed (gas phase, 298.15 K, ±0.6 kcal/mol)

substituent     molecule                 product                           bond dissociation enthalpy (kcal/mol)
methylthio      CSC=C=CCC1CC1            CSC=C=C[CH]C1CC1 + [H]            83.8
mercapto        SC=C=CCC1CC1             SC=C=C[CH]C1CC1 + [H]             83.8
cyanomethyl     N#CCC=C=CCC1CC1          N#CCC=C=C[CH]C1CC1 + [H]          84.1
4-pyridyl       C(=CCC1CC1)=Cc1ccncc1    C(=C[CH]C1CC1)=Cc1ccncc1 + [H]    84.7
propargyl       C#CCC=C=CCC1CC1          C#CCC=C=C[CH]C1CC1 + [H]          84.8
H               C=C=CCC1CC1              C=C=C[CH]C1CC1 + [H]              84.9
4-chlorophenyl  Clc1ccc(C=C=CCC2CC2)cc1  Clc1ccc(C=C=C[CH]C2CC2)cc1 + [H]  84.9
cyano           N#CC=C=CCC1CC1           N#CC=C=C[CH]C1CC1 + [H]           85.1
acetoxy         CC(=O)OC=C=CCC1CC1       CC(=O)OC=C=C[CH]C1CC1 + [H]       85.9
2-thienyl       C(=CCC1CC1)=Cc1cccs1     C(=C[CH]C1CC1)=Cc1cccs1 + [H]     86.0

substituent      molecule                         product                                   bond dissociation enthalpy (kcal/mol)
tert-butyl       CC(C)(C)CNC(=O)C(N)C(C)(C)C      CC(C)(C)[CH]NC(=O)C(N)C(C)(C)C + [H]      93.9
amino            CC(C)(C)CNC(=O)C(N)N             CC(C)(C)[CH]NC(=O)C(N)N + [H]             94.0
ethyl            CCC(N)C(=O)NCC(C)(C)C            CCC(N)C(=O)N[CH]C(C)(C)C + [H]            94.1
H                CC(C)(C)CNC(=O)CN                CC(C)(C)[CH]NC(=O)CN + [H]                94.2
methyl           CC(N)C(=O)NCC(C)(C)C             CC(N)C(=O)N[CH]C(C)(C)C + [H]             94.3
mercapto         CC(C)(C)CNC(=O)C(N)S             CC(C)(C)[CH]NC(=O)C(N)S + [H]             94.3
carbamoyl        CC(C)(C)CNC(=O)C(N)C(N)=O        CC(C)(C)[CH]NC(=O)C(N)C(N)=O + [H]        94.3
hydroxymethyl    CC(C)(C)CNC(=O)C(N)CO            CC(C)(C)[CH]NC(=O)C(N)CO + [H]            94.3
trifluoromethyl  CC(C)(C)CNC(=O)C(N)C(F)(F)F      CC(C)(C)[CH]NC(=O)C(N)C(F)(F)F + [H]      94.5
hydroxy          CC(C)(C)CNC(=O)C(N)O             CC(C)(C)[CH]NC(=O)C(N)O + [H]             94.5
bromo            CC(C)(C)CNC(=O)C(N)Br            CC(C)(C)[CH]NC(=O)C(N)Br + [H]            94.5
ethynyl          C#CC(N)C(=O)NCC(C)(C)C           C#CC(N)C(=O)N[CH]C(C)(C)C + [H]           94.6
carboxy          CC(C)(C)CNC(=O)C(N)C(=O)O        CC(C)(C)[CH]NC(=O)C(N)C(=O)O + [H]        94.6
cyano            CC(C)(C)CNC(=O)C(N)C#N           CC(C)(C)[CH]NC(=O)C(N)C#N + [H]           94.7
aminomethyl      CC(C)(C)CNC(=O)C(N)CN            CC(C)(C)[CH]NC(=O)C(N)CN + [H]            95.0
chloro           CC(C)(C)CNC(=O)C(N)Cl            CC(C)(C)[CH]NC(=O)C(N)Cl + [H]            95.3
isopropyl        CC(C)C(N)C(=O)NCC(C)(C)C         CC(C)C(N)C(=O)N[CH]C(C)(C)C + [H]         95.4
methylthio       CSC(N)C(=O)NCC(C)(C)C            CSC(N)C(=O)N[CH]C(C)(C)C + [H]            95.7
nitro            CC(C)(C)CNC(=O)C(N)[N+](=O)[O-]  CC(C)(C)[CH]NC(=O)C(N)[N+](=O)[O-] + [H]  96.5
2-thienyl        CC(C)(C)CNC(=O)C(N)c1cccs1       CC(C)(C)[CH]NC(=O)C(N)c1cccs1 + [H]       96.5

substituent      molecule                     product                               bond dissociation enthalpy (kcal/mol)
methylsulfonyl   CS(=O)(=O)C1CCN(C=O)C(=O)C1  CS(=O)(=O)C1[CH]CN(C=O)C(=O)C1 + [H]  98.4
mercapto         O=CN1CCC(S)CC1=O             O=CN1C[CH]C(S)CC1=O + [H]             98.8
chloro           O=CN1CCC(Cl)CC1=O            O=CN1C[CH]C(Cl)CC1=O + [H]            98.9
dimethylamino    CN(C)C1CCN(C=O)C(=O)C1       CN(C)C1[CH]CN(C=O)C(=O)C1 + [H]       99.0
isopropyl        CC(C)C1CCN(C=O)C(=O)C1       CC(C)C1[CH]CN(C=O)C(=O)C1 + [H]       99.0
H                O=CN1CCCCC1=O                O=CN1C[CH]CCC1=O + [H]                99.1
formyl           O=CC1CCN(C=O)C(=O)C1         O=CC1[CH]CN(C=O)C(=O)C1 + [H]         99.2
ethyl            CCC1CCN(C=O)C(=O)C1          CCC1[CH]CN(C=O)C(=O)C1 + [H]          99.6
carboxy          O=CN1CCC(C(=O)O)CC1=O        O=CN1C[CH]C(C(=O)O)CC1=O + [H]        99.6
acetamido        CC(=O)NC1CCN(C=O)C(=O)C1     CC(=O)NC1[CH]CN(C=O)C(=O)C1 + [H]     99.7
methyl           CC1CCN(C=O)C(=O)C1           CC1[CH]CN(C=O)C(=O)C1 + [H]           99.9
hydroxymethyl    O=CN1CCC(CO)CC1=O            O=CN1C[CH]C(CO)CC1=O + [H]            99.9
vinyl            C=CC1CCN(C=O)C(=O)C1         C=CC1[CH]CN(C=O)C(=O)C1 + [H]         99.9
trifluoromethyl  O=CN1CCC(C(F)(F)F)CC1=O      O=CN1C[CH]C(C(F)(F)F)CC1=O + [H]      100.1
benzyl           O=CN1CCC(Cc2ccccc2)CC1=O     O=CN1C[CH]C(Cc2ccccc2)CC1=O + [H]     100.1
methoxycarbonyl  COC(=O)C1CCN(C=O)C(=O)C1     COC(=O)C1[CH]CN(C=O)C(=O)C1 + [H]     100.4
acetoxy          CC(=O)OC1CCN(C=O)C(=O)C1     CC(=O)OC1[CH]CN(C=O)C(=O)C1 + [H]     100.6
fluoro           O=CN1CCC(F)CC1=O             O=CN1C[CH]C(F)CC1=O + [H]             100.9
cyano            N#CC1CCN(C=O)C(=O)C1         N#CC1[CH]CN(C=O)C(=O)C1 + [H]         101.0
hydroxy          O=CN1CCC(O)CC1=O             O=CN1C[CH]C(O)CC1=O + [H]             101.5